**Geometry and vibrations (computed, isolated molecules, Å, at the energy minimum)**

**N#CC/C=N/CF, C4H5FN2**

12
N#CC/C=N/CF
N 0.240 -1.029 0.065
H -0.545 -2.710 0.935
C 0.558 2.263 -0.981
C -0.238 0.137 -0.052
H -0.863 0.601 0.708
H -0.872 1.049 -1.875
C 0.047 0.929 -1.299
F -0.881 -1.145 2.139
C -0.052 -1.788 1.234
N 0.954 3.313 -0.708
H 0.883 -2.010 1.746
H 0.769 0.392 -1.911

Harmonic vibrations (cm^-1): 58, 92, 210, 247, 276, 357, 392, 530, 671, 838, 943, 994, 1026, 1079, 1112, 1119, 1240, 1294, 1316, 1393, 1421, 1465, 1505, 1738, 2302, 3061, 3079, 3112, 3132, 3134
Zero-point energy: 234.1 kJ/mol
Entropy at 298.15 K (vibrations below 60 cm^-1 counted as 60): 355.8 J/(mol K)
Rotational constants (GHz): 7.541, 1.134, 1.043

**C=CNC[C@H]1O[C@@](C)(NN)CN1B(O)O, C7H17BN4O3**

32
C=CNC[C@H]1O[C@@](C)(NN)CN1B(O)O
H 0.585 -0.543 -1.322
C 0.153 -0.294 -0.347
N -2.868 0.887 0.859
O -1.257 -0.238 -0.453
N 0.574 1.030 0.048
B 1.824 1.620 -0.256
H 2.865 3.246 -0.254
H 2.443 -1.701 1.415
H -0.510 2.768 0.490
H -2.948 1.238 -1.804
N 1.950 -1.696 0.539
H -3.213 0.175 2.672
C -1.751 1.054 -0.029
O 2.889 0.889 -0.716
H -1.358 2.000 -1.905
C 2.344 -2.728 -0.313
C 1.615 -3.275 -1.292
H 3.365 -3.049 -0.154
C 0.533 -1.381 0.654
H -2.636 -0.963 1.631
H -0.618 1.505 1.737
H 2.059 -4.038 -1.910
O 1.963 2.975 -0.081
N -2.551 0.002 1.930
H 0.600 -2.978 -1.507
C -2.210 1.820 -1.252
H 2.769 -0.051 -0.531
H -0.075 -2.272 0.470
H -3.654 0.538 0.321
H -2.647 2.774 -0.961
H 0.319 -1.015 1.656
C -0.555 1.697 0.665

Harmonic vibrations (cm^-1): 28, 44, 64, 74, 103, 130, 153, 179, 202, 235, 248, 265, 286, 304, 344, 353, 373, 415, 445, 479, 493, 521, 530, 558, 586, 636, 659, 696, 702, 714, 802, 814, 825, 838, 918, 928, 953, 955, 980, 998, 1011, 1034, 1050, 1086, 1092, 1119, 1131, 1138, 1173, 1224, 1226, 1238, 1283, 1295, 1302, 1326, 1334, 1344, 1377, 1400, 1414, 1423, 1432, 1457, 1489, 1496, 1498, 1500, 1510, 1518, 1534, 1660, 1695, 3024, 3026, 3044, 3060, 3113, 3124, 3135, 3139, 3171, 3183, 3267, 3468, 3480, 3595, 3619, 3723, 3890
Zero-point energy: 716.0 kJ/mol
Entropy at 298.15 K (vibrations below 60 cm^-1 counted as 60): 527.3 J/(mol K)
Rotational constants (GHz): 0.737, 0.471, 0.341

**Cc1ccc(/C=C\C=C/B(O)O)cc1, C11H13BO2**

27
Cc1ccc(/C=C\C=C/B(O)O)cc1
B -3.284 -1.483 -2.821
H -3.052 -0.111 -0.351
H -0.241 0.501 3.154
C 0.038 0.664 1.033
H 4.764 1.668 1.270
C -1.816 -1.564 -2.312
O -4.215 -0.684 -2.226
H 3.054 1.174 -0.449
C 1.829 0.757 2.667
H -0.218 -1.141 -1.025
C -1.976 -0.145 -0.265
H 2.145 0.722 3.702
C 0.481 0.633 2.359
C 2.337 1.003 0.344
C -1.269 -0.969 -1.229
C 2.781 0.937 1.664
C -1.397 0.527 0.751
H -5.064 -0.761 -2.666
H 4.715 0.063 1.990
H -2.056 1.015 1.461
H 0.669 0.964 -0.998
C 4.242 1.046 1.996
O -3.704 -2.218 -3.900
C 0.990 0.872 0.030
H 4.390 1.477 2.984
H -1.132 -2.179 -2.893
H -3.015 -2.767 -4.273

Harmonic vibrations (cm^-1): 28, 31, 36, 42, 91, 118, 154, 207, 274, 284, 296, 350, 413, 419, 448, 450, 512, 514, 583, 589, 648, 661, 710, 723, 766, 779, 788, 821, 835, 856, 864, 970, 988, 1003, 1008, 1014, 1039, 1040, 1042, 1062, 1064, 1132, 1198, 1207, 1231, 1247, 1284, 1317, 1323, 1343, 1401, 1418, 1431, 1435, 1482, 1497, 1500, 1551, 1606, 1624, 1662, 1671, 3038, 3104, 3111, 3127, 3150, 3157, 3167, 3170, 3184, 3195, 3210, 3850, 3896
Zero-point energy: 576.8 kJ/mol
Entropy at 298.15 K (vibrations below 60 cm^-1 counted as 60): 495.9 J/(mol K)
Rotational constants (GHz): 2.185, 0.237, 0.220

**N#CCC(=O)/C=C/CN, C6H8N2O**

17
N#CCC(=O)/C=C/CN
H 3.523 -0.861 -0.097
N 1.446 -3.179 0.515
C -2.068 1.101 -0.374
C 1.954 -2.142 0.471
C 0.243 0.205 0.005
H -2.456 -0.801 0.257
O 2.189 0.950 -1.140
C -0.601 1.023 -0.631
H -3.478 0.305 0.864
H -2.581 1.010 -1.340
H -0.108 -0.461 0.781
C 2.558 -0.814 0.400
H -2.294 2.106 -0.010
H 2.710 -0.450 1.418
N -2.510 0.140 0.625
H -0.202 1.671 -1.404
C 1.678 0.197 -0.342

Harmonic vibrations (cm^-1): 42, 51, 92, 145, 173, 212, 261, 286, 349, 362, 476, 553, 600, 669, 788, 852, 908, 926, 950, 971, 996, 1033, 1122, 1152, 1187, 1228, 1296, 1305, 1327, 1355, 1431, 1455, 1491, 1662, 1691, 1760, 2299, 2977, 3052, 3060, 3139, 3166, 3198, 3510, 3599
Zero-point energy: 353.9 kJ/mol
Entropy at 298.15 K (vibrations below 60 cm^-1 counted as 60): 412.8 J/(mol K)
Rotational constants (GHz): 2.263, 0.970, 0.708